# Conformers of c1cc2c(nn1)[C@@H]1N[C@@H](/N=N/c3cc4nncnc4nn3)OC[C@H]21, calculated (gas phase, atoms numbered as in the SMILES, hydrogens last, machine-learned potential, ±0.004 eV)

| conformer | shape | ΔE (eV) |
| --- | --- | --- |
| 1 | N8-C9-N10-N11 -128°; N10-N11-C12-C13 30° | 0.000 |
| 2 | N8-C9-N10-N11 18°; N10-N11-C12-C13 24° | 0.006 |
| 3 | N8-C9-N10-N11 -128°; N10-N11-C12-C13 -27° | 0.010 |
| 4 | N8-C9-N10-N11 -123°; N10-N11-C12-C13 145° | 0.011 |
| 5 | N8-C9-N10-N11 -125°; N10-N11-C12-C13 -146° | 0.020 |